Enthalpies of isomers (calculated, gas phase, 298.15 K, machine-learned potential, ±1.9 kJ/mol)

C11H25BrN2O3Si:

isomer: relative enthalpy (kJ/mol)
- CN[C@@H](N)[C@@H](CO)[C@H]1OC[C@@]1(Br)[Si](C)(C)COC: 0
- CN[C@@H](N)[C@@H](CO)[C@@H]1OC[C@@]1(Br)[Si](C)(C)COC: 3
- CN[C@@H](N)[C@@H](CO)[C@H]1OC[C@]1(Br)[Si](C)(C)COC: 3
- CN[C@@H](N)[C@H](CO)[C@@H]1OC[C@@]1(Br)[Si](C)(C)COC: 3

C6H6O3S:

- C[S@@](=O)c1cc(=O)cco1: 162
- C[S@@](=O)c1ccc(C=O)o1: 174
- COC(=O)c1ccc(S)o1: 48
- C#CCC(=O)C(=O)[S@@](C)=O: 309
- C=C/C=C(\S)C(=O)C(=O)O: 64
- O=C(O)Cc1ccc(S)o1: 0
- CC#CC(=O)C(=O)[S@@](C)=O: 305
- CSc1ccc(C(=O)O)o1: 8

C10H8OS:

- Oc1ccc(-c2ccccc2)s1: 64
- C#Cc1c(S)cccc1C(C)=O: 199
- O=C1C=CC=C[C@@H]1c1cccs1: 137
- Oc1cccc(-c2cccs2)c1: 39
- Oc1cccc2ccc(S)cc12: 5
- Oc1cscc1-c1ccccc1: 52
- C#Cc1ccc(C=O)c(SC)c1: 228
- CC(=O)c1cccc2ccsc12: 0